Distorted molecules, calculated positions (Å) and forces (eV/Å, ±0.009). Atoms in the order of the SMILES, hydrogens last

**N#Cc1ccc(/C=N/O)cc1**

Energy above the relaxed shape: 1.415 eV

{"atoms": ["N", "C", "C", "C", "C", "C", "C", "N", "O", "C", "C", "H", "H", "H", "H", "H", "H"],
 "positions": [[3.431, 2.773, -1.779], [2.609, 2.101, -1.316], [1.594, 1.269, -0.741], [0.557, 0.778, -1.541], [-0.26, 0.05, -0.865], [-0.378, -0.353, 0.374], [-1.393, -1.203, 0.997], [-2.362, -1.668, 0.308], [-3.199, -2.445, 1.105], [0.659, 0.142, 1.165], [1.644, 0.95, 0.615], [0.528, 1.032, -2.591], [-1.225, -0.412, -1.596], [-1.313, -1.431, 2.056], [-3.875, -2.732, 0.488], [0.695, -0.108, 2.216], [2.448, 1.332, 1.228]],
 "forces": [[0.001, 0.01, -0.038], [0.125, 0.059, 0.104], [0.808, 0.587, -0.183], [4.214, 3.071, -0.859], [-9.161, -4.571, -6.238], [1.4, -0.217, 4.5], [-0.126, 0.029, -0.422], [-0.011, -0.009, -0.008], [0.029, 0.023, -0.001], [0.176, -0.132, 0.931], [0.056, 0.03, 0.04], [-0.3, -0.23, 0.106], [2.646, 1.263, 2.033], [0.063, 0.047, -0.024], [-0.003, 0.0, -0.009], [0.106, 0.048, 0.09], [-0.023, -0.008, -0.024]]}

Bond to hydrogen, length, relaxed length, force on H away from its neighbour:
C4–H12 1.081 1.081 -0.149
C5–H13 1.296 1.081 -3.568
C7–H14 1.086 1.086 -0.029
O9–H15 0.959 0.959 0.008
C10–H16 1.081 1.081 0.080
C11–H17 1.081 1.081 -0.034

**C/C(=C\c1ccco1)Oc1ccccc1**

Energy above the relaxed shape: 0.604 eV

{"atoms": ["C", "C", "C", "C", "C", "C", "C", "O", "O", "C", "C", "C", "C", "C", "C", "H", "H", "H", "H", "H", "H", "H", "H", "H", "H", "H", "H"],
 "positions": [[0.833, 2.458, -1.086], [0.6, 1.135, -0.514], [-0.519, 0.491, -0.364], [-1.88, 0.847, -0.681], [-3.046, 0.214, -0.459], [-4.08, 1.033, -0.974], [-3.487, 2.123, -1.439], [-2.15, 2.061, -1.302], [1.874, 0.637, -0.172], [1.82, -0.574, 0.476], [1.731, -0.646, 1.864], [1.851, -1.837, 2.499], [2.067, -3.013, 1.771], [2.185, -2.979, 0.424], [2.123, -1.749, -0.226], [-0.081, 2.923, -1.463], [1.525, 2.385, -2.007], [1.314, 3.124, -0.418], [-0.473, -0.546, 0.106], [-3.096, -0.769, 0.042], [-5.13, 0.814, -0.97], [-3.878, 3.022, -1.956], [1.532, 0.287, 2.435], [1.736, -1.89, 3.632], [2.081, -3.988, 2.301], [2.375, -3.874, -0.135], [2.208, -1.704, -1.343]],
 "forces": [[0.094, 0.55, -2.991], [2.773, 1.231, -0.34], [-1.816, -3.238, 1.247], [0.643, 1.486, -0.475], [0.125, -1.845, 0.817], [-1.098, -0.982, 0.546], [-0.327, 2.161, -1.396], [0.63, -0.483, 0.332], [-1.58, -0.365, 0.186], [1.629, -1.288, -0.081], [-0.565, 2.364, 0.062], [-0.23, -1.437, 2.236], [-0.364, -1.085, 2.173], [0.323, 0.534, -1.09], [-0.602, 0.664, -1.614], [0.137, -0.136, 0.277], [-0.905, -0.095, 1.423], [0.462, 0.515, 0.843], [-0.023, 1.458, -0.677], [-0.211, 0.819, -0.472], [-0.103, 0.06, -0.02], [0.407, -0.873, 0.569], [0.222, -0.778, -0.507], [0.24, 0.079, -1.736], [0.13, 0.832, -0.369], [-0.006, -0.208, -0.182], [0.017, 0.059, 1.238]]}

Bond to hydrogen, length, relaxed length, force on H away from its neighbour:
C1–H16 1.093 1.082 -0.268
C1–H17 1.154 1.090 -1.672
C1–H18 1.059 1.090 1.066
C3–H19 1.139 1.082 -1.607
C5–H20 1.104 1.075 -0.934
C6–H21 1.073 1.075 0.089
C7–H22 1.108 1.073 -1.117
C11–H23 1.112 1.080 -0.953
C12–H24 1.140 1.080 -1.753
C13–H25 1.110 1.080 -0.905
C14–H26 1.072 1.082 0.267
C15–H27 1.121 1.081 -1.230

**CC(=O)OCC(=O)/C=C(\O)C1CCC1**

Energy above the relaxed shape: 4.186 eV

{"atoms": ["C", "C", "O", "O", "C", "C", "O", "C", "C", "O", "C", "C", "C", "C", "H", "H", "H", "H", "H", "H", "H", "H", "H", "H", "H", "H", "H", "H"],
 "positions": [[-2.81, -0.391, -4.525], [-2.174, 0.371, -3.382], [-1.227, 1.04, -3.584], [-2.999, 0.17, -2.294], [-2.401, 0.877, -1.201], [-1.147, -0.18, -0.737], [-0.971, -1.147, -1.195], [-0.383, 0.481, 0.343], [0.579, -0.258, 0.932], [0.889, -1.461, 0.48], [1.425, 0.262, 2.092], [1.814, -0.626, 3.208], [3.206, -0.061, 3.357], [2.835, 0.367, 1.743], [-2.436, -0.178, -5.473], [-3.976, -0.103, -4.501], [-2.876, -1.552, -4.293], [-3.027, 0.787, -0.331], [-1.961, 1.96, -1.388], [-0.754, 1.39, 0.746], [0.301, -1.543, -0.207], [1.085, 1.263, 2.451], [1.763, -1.718, 2.979], [1.094, -0.498, 3.989], [3.975, -0.808, 3.428], [3.343, 0.661, 4.013], [3.42, 1.202, 1.583], [3.384, -0.505, 1.1]],
 "forces": [[-4.123, -2.267, 2.297], [-3.287, -2.658, -2.673], [1.602, 1.467, 1.57], [1.902, 2.457, 0.185], [2.591, -1.282, 0.549], [-3.365, 16.468, 6.116], [1.934, -13.294, -6.618], [-0.381, -1.494, -0.356], [0.431, 1.646, 1.752], [2.619, 0.368, 3.009], [-1.599, 0.516, -2.137], [-2.074, -2.048, 1.924], [-1.05, -3.661, -5.359], [5.77, -3.128, 1.003], [0.9, 0.253, -1.277], [2.531, -0.513, -0.201], [0.492, 2.381, -0.551], [-0.711, 0.478, 0.04], [-1.191, -2.386, 0.079], [0.083, 0.607, 0.201], [-2.057, -1.517, -3.202], [-0.149, -0.887, -0.325], [0.373, 0.912, -0.234], [-0.149, -0.121, 1.181], [0.333, -0.159, 0.118], [0.391, 3.649, 2.735], [0.182, 2.351, -1.189], [-2.001, 1.859, 1.363]]}

Bond to hydrogen, length, relaxed length, force on H away from its neighbour:
C1–H15 1.041 1.083 1.538
C1–H16 1.201 1.087 -2.584
C1–H17 1.186 1.089 -2.466
C5–H18 1.076 1.089 0.406
C5–H19 1.184 1.090 -2.638
C8–H20 1.061 1.079 0.567
O10–H21 0.908 0.991 3.892
C11–H22 1.116 1.089 -0.854
C12–H23 1.117 1.089 -0.861
C12–H24 1.070 1.088 0.948
C13–H25 1.074 1.087 0.357
C13–H26 0.985 1.089 4.550
C14–H27 1.032 1.088 2.190
C14–H28 1.215 1.088 -2.961

**C=C[C@@H](N/C=C/c1ccc(F)cc1)c1ccco1**

Energy above the relaxed shape: 0.691 eV

{"atoms": ["C", "C", "C", "N", "C", "C", "C", "C", "C", "C", "F", "C", "C", "C", "C", "C", "C", "O", "H", "H", "H", "H", "H", "H", "H", "H", "H", "H", "H", "H", "H", "H"],
 "positions": [[-0.278, 4.084, -2.232], [0.176, 2.848, -2.418], [-0.042, 1.69, -1.476], [1.25, 1.079, -1.211], [1.326, -0.137, -0.553], [0.312, -0.981, -0.298], [0.482, -2.303, 0.31], [-0.611, -2.908, 0.942], [-0.604, -4.206, 1.612], [0.72, -4.794, 1.528], [0.837, -5.999, 2.116], [1.823, -4.242, 0.904], [1.695, -3.004, 0.289], [-0.782, 2.07, -0.232], [-2.059, 1.892, 0.188], [-2.151, 2.518, 1.474], [-0.921, 3.022, 1.732], [-0.072, 2.763, 0.701], [-0.855, 4.353, -1.359], [-0.082, 4.857, -2.96], [0.758, 2.603, -3.299], [-0.65, 0.944, -1.994], [1.945, 1.747, -0.92], [2.338, -0.402, -0.269], [-0.706, -0.681, -0.507], [-1.56, -2.388, 0.964], [-1.345, -4.615, 2.046], [2.756, -4.786, 0.888], [2.546, -2.589, -0.232], [-2.835, 1.377, -0.349], [-3.011, 2.575, 2.118], [-0.501, 3.559, 2.562]],
 "forces": [[0.009, -0.011, -0.008], [-0.005, 0.008, 0.019], [0.019, 0.024, 0.017], [-0.041, 0.019, -0.03], [0.035, -0.056, 0.036], [-0.074, 0.037, -0.002], [0.002, -0.416, 0.206], [-1.066, -1.86, 1.291], [8.93, 4.888, -5.189], [-2.675, 0.103, 0.74], [0.378, -0.25, 0.018], [-0.326, 0.125, 0.034], [-0.045, 0.036, -0.003], [0.009, -0.007, -0.027], [0.037, 0.025, 0.029], [-0.015, -0.004, -0.01], [-0.002, 0.008, 0.006], [-0.008, -0.007, 0.014], [-0.004, 0.0, 0.008], [-0.001, 0.008, -0.007], [-0.002, -0.006, -0.007], [-0.008, -0.017, -0.007], [0.011, 0.0, 0.004], [-0.015, 0.007, -0.005], [0.019, -0.013, 0.005], [0.017, 0.201, -0.109], [-5.115, -2.8, 2.975], [-0.072, -0.027, 0.033], [0.024, 0.002, -0.01], [-0.023, -0.012, -0.015], [0.01, 0.0, -0.002], [-0.006, -0.005, -0.006]]}

Bond to hydrogen, length, relaxed length, force on H away from its neighbour:
C1–H19 1.080 1.080 0.009
C1–H20 1.080 1.080 0.010
C2–H21 1.084 1.084 0.006
C3–H22 1.093 1.093 0.019
N4–H23 1.007 1.007 0.009
C5–H24 1.084 1.084 -0.017
C6–H25 1.082 1.082 -0.022
C8–H26 1.082 1.082 0.079
C9–H27 0.951 1.080 6.546
C12–H28 1.080 1.080 -0.049
C13–H29 1.081 1.081 0.024
C15–H30 1.075 1.075 0.030
C16–H31 1.076 1.076 -0.009
C17–H32 1.074 1.074 -0.009